Calculated deprotonation enthalpies of CCN1CCC(O)C1 (isolated molecules, 298.15 K, from a machine-learned potential, ±0.02 eV):

ion formed,atom,deprotonation enthalpy (eV)
CCN1CCC([O-])C1,O,16.244